Computed geometry and vibrations (isolated molecules, Å, at the energy minimum)

O=C=C(F)CC(=O)O, C4H3FO3

11
O=C=C(F)CC(=O)O C4H3FO3
H -0.2005 0.7346 1.5194
H -1.4903 -0.1950 0.7895
F 0.3461 -1.8919 1.7778
C -0.4416 0.0869 0.6733
O 2.0200 -1.9654 -1.0431
O -1.1107 1.9549 -0.5930
H -0.9583 2.4134 -1.4292
C 1.2636 -1.5225 -0.2793
C 0.4290 -1.1135 0.6634
C -0.3012 0.8855 -0.5870
O 0.4439 0.6130 -1.4919

Frequencies (harmonic, cm-1): 58, 89, 140, 218, 248, 336, 410, 450, 527, 624, 657, 699, 809, 914, 977, 1155, 1213, 1220, 1334, 1429, 1447, 1480, 1814, 2206, 3043, 3078, 3770
Zero-point energy: 181 kJ/mol
Entropy at 298.15 K (vibrations below 60 cm^-1 counted as 60): 371.0 J/(mol K)
Rotational constants (GHz): 3.355, 1.503, 1.045

C#C[C@@H](O)/C=C\C(=O)C=C, C8H8O2

18
C#C[C@@H](O)/C=C\C(=O)C=C C8H8O2
C 1.1325 0.0539 -0.2144
C -1.1318 -0.9034 0.1514
H 3.2506 3.7926 -1.4395
H 2.1941 0.0188 -0.0061
H -0.6073 -1.5694 2.7796
O 0.4458 0.5481 -2.4771
C 0.3271 -0.8301 0.3893
C -1.6217 -1.7366 2.4473
C 0.6707 1.1107 -1.1967
H -3.0348 -1.6170 0.8838
H -2.3219 -2.1184 3.1754
C -2.0101 -1.4688 1.1980
H -0.3563 0.0207 -2.3634
O -1.6327 -0.5134 -0.8971
H -0.2539 1.5594 -0.8222
C 1.6775 2.1671 -1.3165
H 0.7553 -1.5432 1.0798
C 2.5168 3.0289 -1.3718

Frequencies (harmonic, cm-1): 36, 80, 124, 128, 177, 202, 235, 301, 359, 434, 487, 516, 549, 572, 598, 650, 667, 674, 744, 818, 865, 972, 980, 1003, 1008, 1024, 1049, 1095, 1228, 1258, 1281, 1308, 1328, 1427, 1451, 1456, 1654, 1667, 1709, 2184, 3030, 3160, 3175, 3190, 3198, 3253, 3464, 3729
Zero-point energy: 362 kJ/mol
Entropy at 298.15 K (vibrations below 60 cm^-1 counted as 60): 418.1 J/(mol K)
Rotational constants (GHz): 3.252, 0.673, 0.598

C=C[C@@H]([SiH3])OC/C=C/Cl, C6H11ClOSi

20
C=C[C@@H]([SiH3])OC/C=C/Cl C6H11ClOSi
Cl -0.5828 -3.2215 3.0318
H 2.4362 -1.3029 -1.7898
C -0.6813 -1.6337 2.3652
H -0.1837 -1.0635 -0.4717
H -1.7221 0.1811 -1.9029
H -1.6941 -1.2910 2.2114
H 0.6901 -0.8629 -3.3911
H -0.7757 0.7762 1.4414
O 0.8970 0.5655 0.2292
C -1.2131 2.0131 -1.0221
H 1.3831 -1.2976 2.2456
H 2.0208 0.9608 -2.5380
C 0.3896 -0.9011 2.0799
C -1.0169 0.7201 -1.2794
C 0.2728 0.4750 1.5062
H -0.5152 2.5700 -0.4126
H -2.0720 2.5332 -1.4186
H 0.8014 1.1919 2.1330
Si 1.4051 -0.3364 -2.2108
C 0.1610 -0.0763 -0.8067

Frequencies (harmonic, cm-1): 29, 47, 98, 114, 152, 168, 182, 216, 271, 278, 357, 406, 507, 543, 590, 644, 656, 798, 823, 841, 919, 936, 937, 954, 962, 962, 978, 1017, 1023, 1061, 1114, 1143, 1203, 1252, 1308, 1315, 1318, 1358, 1392, 1442, 1501, 1676, 1681, 2250, 2262, 2276, 2987, 3036, 3101, 3149, 3159, 3184, 3204, 3249
Zero-point energy: 401 kJ/mol
Entropy at 298.15 K (vibrations below 60 cm^-1 counted as 60): 447.1 J/(mol K)
Rotational constants (GHz): 1.815, 0.492, 0.444

C#C/C=C/CCO, C6H8O

15
C#C/C=C/CCO C6H8O
H -3.1135 2.7553 2.2652
C 0.8411 -1.2401 -1.5272
H 1.6520 -0.9667 0.4377
H -0.8969 -1.5329 -0.7212
C 1.3389 -0.3415 -0.3990
C 0.2730 0.6087 0.0388
H 1.6405 -1.8996 -1.8578
H 0.5339 -0.6281 -2.3817
C -2.3268 2.1126 1.9572
H -0.1143 -0.2807 1.9006
H 2.2103 0.2134 -0.7543
H -0.0090 1.3971 -0.6512
C -0.3838 0.5035 1.2028
O -0.2129 -2.0856 -1.1087
C -1.4326 1.3846 1.5988

Frequencies (harmonic, cm-1): 68, 113, 135, 190, 287, 364, 387, 414, 496, 554, 626, 658, 816, 877, 922, 969, 991, 1054, 1095, 1134, 1208, 1228, 1310, 1332, 1365, 1383, 1429, 1480, 1520, 1681, 2161, 3008, 3039, 3096, 3111, 3153, 3162, 3463, 3811
Zero-point energy: 324 kJ/mol
Entropy at 298.15 K (vibrations below 60 cm^-1 counted as 60): 367.1 J/(mol K)
Rotational constants (GHz): 6.924, 1.165, 1.064

O=[N+]([O-])[C@H]1CC[C@H](C(F)(F)F)CC1, C7H10F3NO2

23
O=[N+]([O-])[C@H]1CC[C@H](C(F)(F)F)CC1 C7H10F3NO2
H 0.8760 2.2083 0.9414
C 0.2799 1.4661 0.4105
O 2.6331 2.2276 -1.8702
O 0.5294 2.6301 -2.2130
H 0.7558 -0.1172 1.7963
N 1.4443 2.0114 -1.6906
C 1.0735 0.8975 -0.7548
C 0.2786 -0.1516 -1.5153
H 0.8738 -0.5467 -2.3383
H -1.8581 -0.2832 0.2378
F -0.3004 -2.4700 2.0756
C -1.3515 -1.8331 1.5403
H -0.7200 -2.0145 -1.1137
F -2.0891 -1.3699 2.5573
H 0.7582 -1.7864 -0.1931
F -2.0888 -2.7552 0.9088
H -0.6047 0.3260 -1.9416
C -0.1319 0.3431 1.3564
C -0.1311 -1.2769 -0.5712
H -0.6032 1.9695 0.0141
H 2.0282 0.4976 -0.4195
H -0.7230 0.7518 2.1744
C -0.9287 -0.7243 0.6084

Frequencies (harmonic, cm-1): 25, 57, 71, 137, 172, 224, 226, 230, 291, 358, 398, 434, 457, 466, 533, 564, 576, 700, 732, 761, 813, 817, 880, 927, 929, 944, 1002, 1034, 1053, 1084, 1123, 1127, 1169, 1188, 1221, 1254, 1273, 1296, 1304, 1333, 1333, 1349, 1371, 1390, 1392, 1392, 1418, 1435, 1496, 1501, 1508, 1517, 1610, 3042, 3046, 3054, 3055, 3056, 3098, 3105, 3111, 3112, 3121
Zero-point energy: 471 kJ/mol
Entropy at 298.15 K (vibrations below 60 cm^-1 counted as 60): 449.3 J/(mol K)
Rotational constants (GHz): 2.113, 0.364, 0.351